## Bond strengths (calculated, gas phase, 298.15 K, from a machine-learned potential, ±2 kJ/mol)

### CSC1CCN(C(=O)O)C(=O)C1

{"bond": "C-S", "radicals_formed": "[CH3] (methyl radical) + O=C(O)N1CCC([S])CC1=O", "bond_dissociation_enthalpy_kj_per_mol": 313}
{"bond": "C-S", "radicals_formed": "C[S] + O=C(O)N1CC[CH]CC1=O", "bond_dissociation_enthalpy_kj_per_mol": 296}
{"bond": "C-N", "radicals_formed": "CSC1CC[N]C(=O)C1 + O=[C]O", "bond_dissociation_enthalpy_kj_per_mol": 438}
{"bond": "C-O", "radicals_formed": "CSC1CCN([C]=O)C(=O)C1 + [OH] (hydroxyl radical)", "bond_dissociation_enthalpy_kj_per_mol": 474}
{"bond": "C-H", "radicals_formed": "[CH2]SC1CCN(C(=O)O)C(=O)C1 + [H] (hydrogen atom)", "bond_dissociation_enthalpy_kj_per_mol": 394}
{"bond": "C-H", "radicals_formed": "CS[C]1CCN(C(=O)O)C(=O)C1 + [H] (hydrogen atom)", "bond_dissociation_enthalpy_kj_per_mol": 383}
{"bond": "C-H", "radicals_formed": "CSC1[CH]CN(C(=O)O)C(=O)C1 + [H] (hydrogen atom)", "bond_dissociation_enthalpy_kj_per_mol": 413}
{"bond": "C-H", "radicals_formed": "CSC1C[CH]N(C(=O)O)C(=O)C1 + [H] (hydrogen atom)", "bond_dissociation_enthalpy_kj_per_mol": 396}
{"bond": "O-H", "radicals_formed": "CSC1CCN(C([O])=O)C(=O)C1 + [H] (hydrogen atom)", "bond_dissociation_enthalpy_kj_per_mol": 472}
{"bond": "C-H", "radicals_formed": "CSC1[CH]C(=O)N(C(=O)O)CC1 + [H] (hydrogen atom)", "bond_dissociation_enthalpy_kj_per_mol": 387}

### COc1ccc(P(=O)(O)O)o1

{"bond": "C-O", "radicals_formed": "[CH3] (methyl radical) + [O]c1ccc(P(=O)(O)O)o1", "bond_dissociation_enthalpy_kj_per_mol": 201}
{"bond": "C-O", "radicals_formed": "C[O] (methoxy radical) + O=P(O)(O)c1cc[c]o1", "bond_dissociation_enthalpy_kj_per_mol": 460}
{"bond": "C-P", "radicals_formed": "COc1cc[c]o1 + O=[P](O)O", "bond_dissociation_enthalpy_kj_per_mol": 463}
{"bond": "O-P", "radicals_formed": "COc1ccc([P](=O)O)o1 + [OH] (hydroxyl radical)", "bond_dissociation_enthalpy_kj_per_mol": 505}
{"bond": "C-H", "radicals_formed": "[CH2]Oc1ccc(P(=O)(O)O)o1 + [H] (hydrogen atom)", "bond_dissociation_enthalpy_kj_per_mol": 416}
{"bond": "C-H", "radicals_formed": "COc1[c]cc(P(=O)(O)O)o1 + [H] (hydrogen atom)", "bond_dissociation_enthalpy_kj_per_mol": 507}
{"bond": "C-H", "radicals_formed": "COc1c[c]c(P(=O)(O)O)o1 + [H] (hydrogen atom)", "bond_dissociation_enthalpy_kj_per_mol": 505}
{"bond": "O-H", "radicals_formed": "COc1ccc(P([O])(=O)O)o1 + [H] (hydrogen atom)", "bond_dissociation_enthalpy_kj_per_mol": 442}

### CNCP(C)n1cncc1CC(C)(O)NS(=O)(=O)c1ccc[nH]1

{"bond": "C-N", "radicals_formed": "[CH3] (methyl radical) + CP(C[NH])n1cncc1CC(C)(O)NS(=O)(=O)c1ccc[nH]1", "bond_dissociation_enthalpy_kj_per_mol": 336}
{"bond": "C-N", "radicals_formed": "C[NH] + [CH2]P(C)n1cncc1CC(C)(O)NS(=O)(=O)c1ccc[nH]1", "bond_dissociation_enthalpy_kj_per_mol": 320}
{"bond": "C-P", "radicals_formed": "[CH2]NC + C[P]n1cncc1CC(C)(O)NS(=O)(=O)c1ccc[nH]1", "bond_dissociation_enthalpy_kj_per_mol": 267}
{"bond": "C-P", "radicals_formed": "CNC[P]n1cncc1CC(C)(O)NS(=O)(=O)c1ccc[nH]1 + [CH3] (methyl radical)", "bond_dissociation_enthalpy_kj_per_mol": 316}
{"bond": "N-P", "radicals_formed": "CNC[P]C + CC(O)(CC1=CN=C[N]1)NS(=O)(=O)c1ccc[nH]1", "bond_dissociation_enthalpy_kj_per_mol": 296}
{"bond": "C-C", "radicals_formed": "CNCP(C)n1[c]cnc1 + [CH2]C(C)(O)NS(=O)(=O)c1ccc[nH]1", "bond_dissociation_enthalpy_kj_per_mol": 471}
{"bond": "C-C", "radicals_formed": "[CH2]c1cncn1P(C)CNC + C[C](O)NS(=O)(=O)c1ccc[nH]1", "bond_dissociation_enthalpy_kj_per_mol": 300}
{"bond": "C-C", "radicals_formed": "CNCP(C)n1cncc1C[C](O)NS(=O)(=O)c1ccc[nH]1 + [CH3] (methyl radical)", "bond_dissociation_enthalpy_kj_per_mol": 345}
{"bond": "C-O", "radicals_formed": "CNCP(C)n1cncc1C[C](C)NS(=O)(=O)c1ccc[nH]1 + [OH] (hydroxyl radical)", "bond_dissociation_enthalpy_kj_per_mol": 399}
{"bond": "C-N", "radicals_formed": "CNCP(C)n1cncc1C[C](C)O + [NH]S(=O)(=O)c1ccc[nH]1", "bond_dissociation_enthalpy_kj_per_mol": 378}
{"bond": "N-S", "radicals_formed": "CNCP(C)n1cncc1CC(C)([NH])O + O=[S](=O)c1ccc[nH]1", "bond_dissociation_enthalpy_kj_per_mol": 322}
{"bond": "C-S", "radicals_formed": "CNCP(C)n1cncc1CC(C)(O)N[S](=O)=O + [c]1ccc[nH]1", "bond_dissociation_enthalpy_kj_per_mol": 391}
{"bond": "C-H", "radicals_formed": "[CH2]NCP(C)n1cncc1CC(C)(O)NS(=O)(=O)c1ccc[nH]1 + [H] (hydrogen atom)", "bond_dissociation_enthalpy_kj_per_mol": 392}
{"bond": "N-H", "radicals_formed": "C[N]CP(C)n1cncc1CC(C)(O)NS(=O)(=O)c1ccc[nH]1 + [H] (hydrogen atom)", "bond_dissociation_enthalpy_kj_per_mol": 390}
{"bond": "C-H", "radicals_formed": "CN[CH]P(C)n1cncc1CC(C)(O)NS(=O)(=O)c1ccc[nH]1 + [H] (hydrogen atom)", "bond_dissociation_enthalpy_kj_per_mol": 361}
{"bond": "C-H", "radicals_formed": "[CH2]P(CNC)n1cncc1CC(C)(O)NS(=O)(=O)c1ccc[nH]1 + [H] (hydrogen atom)", "bond_dissociation_enthalpy_kj_per_mol": 411}
{"bond": "C-H", "radicals_formed": "CNCP(C)n1[c]ncc1CC(C)(O)NS(=O)(=O)c1ccc[nH]1 + [H] (hydrogen atom)", "bond_dissociation_enthalpy_kj_per_mol": 482}
{"bond": "C-H", "radicals_formed": "CNCP(C)n1cn[c]c1CC(C)(O)NS(=O)(=O)c1ccc[nH]1 + [H] (hydrogen atom)", "bond_dissociation_enthalpy_kj_per_mol": 493}
{"bond": "C-H", "radicals_formed": "CNCP(C)n1cncc1[CH]C(C)(O)NS(=O)(=O)c1ccc[nH]1 + [H] (hydrogen atom)", "bond_dissociation_enthalpy_kj_per_mol": 365}
{"bond": "C-H", "radicals_formed": "[CH2]C(O)(Cc1cncn1P(C)CNC)NS(=O)(=O)c1ccc[nH]1 + [H] (hydrogen atom)", "bond_dissociation_enthalpy_kj_per_mol": 432}
{"bond": "O-H", "radicals_formed": "CNCP(C)n1cncc1CC(C)([O])NS(=O)(=O)c1ccc[nH]1 + [H] (hydrogen atom)", "bond_dissociation_enthalpy_kj_per_mol": 460}
{"bond": "N-H", "radicals_formed": "CNCP(C)n1cncc1CC(C)(O)[N]S(=O)(=O)c1ccc[nH]1 + [H] (hydrogen atom)", "bond_dissociation_enthalpy_kj_per_mol": 440}
{"bond": "C-H", "radicals_formed": "CNCP(C)n1cncc1CC(C)(O)NS(=O)(=O)c1[c]cc[nH]1 + [H] (hydrogen atom)", "bond_dissociation_enthalpy_kj_per_mol": 505}
{"bond": "C-H", "radicals_formed": "CNCP(C)n1cncc1CC(C)(O)NS(=O)(=O)c1c[c]c[nH]1 + [H] (hydrogen atom)", "bond_dissociation_enthalpy_kj_per_mol": 501}
{"bond": "C-H", "radicals_formed": "CNCP(C)n1cncc1CC(C)(O)NS(=O)(=O)c1cc[c][nH]1 + [H] (hydrogen atom)", "bond_dissociation_enthalpy_kj_per_mol": 503}
{"bond": "N-H", "radicals_formed": "CNCP(C)n1cncc1CC(C)(O)NS(=O)(=O)C1=CC=C[N]1 + [H] (hydrogen atom)", "bond_dissociation_enthalpy_kj_per_mol": 416}

### C#CCCC(Br)c1ccco1

{"bond": "C-C", "radicals_formed": "[C]#C + [CH2]CC(Br)c1ccco1", "bond_dissociation_enthalpy_kj_per_mol": 527}
{"bond": "C-C", "radicals_formed": "C#C[CH2] + [CH2]C(Br)c1ccco1", "bond_dissociation_enthalpy_kj_per_mol": 325}
{"bond": "C-C", "radicals_formed": "C#CC[CH2] + Br[CH]c1ccco1", "bond_dissociation_enthalpy_kj_per_mol": 327}
{"bond": "C-Br", "radicals_formed": "C#CCC[CH]c1ccco1 + [Br] (bromine atom)", "bond_dissociation_enthalpy_kj_per_mol": 234}
{"bond": "C-C", "radicals_formed": "C#CCC[CH]Br + [c]1ccco1", "bond_dissociation_enthalpy_kj_per_mol": 464}
{"bond": "C-H", "radicals_formed": "[C]#CCCC(Br)c1ccco1 + [H] (hydrogen atom)", "bond_dissociation_enthalpy_kj_per_mol": 558}
{"bond": "C-H", "radicals_formed": "C#C[CH]CC(Br)c1ccco1 + [H] (hydrogen atom)", "bond_dissociation_enthalpy_kj_per_mol": 376}
{"bond": "C-H", "radicals_formed": "C#CC[CH]C(Br)c1ccco1 + [H] (hydrogen atom)", "bond_dissociation_enthalpy_kj_per_mol": 418}
{"bond": "C-H", "radicals_formed": "C#CCC[C](Br)c1ccco1 + [H] (hydrogen atom)", "bond_dissociation_enthalpy_kj_per_mol": 357}
{"bond": "C-H", "radicals_formed": "C#CCCC(Br)c1[c]cco1 + [H] (hydrogen atom)", "bond_dissociation_enthalpy_kj_per_mol": 504}
{"bond": "C-H", "radicals_formed": "C#CCCC(Br)c1c[c]co1 + [H] (hydrogen atom)", "bond_dissociation_enthalpy_kj_per_mol": 502}
{"bond": "C-H", "radicals_formed": "C#CCCC(Br)c1cc[c]o1 + [H] (hydrogen atom)", "bond_dissociation_enthalpy_kj_per_mol": 502}